Vibrations of NS(=O)(=O)[C@@H]1C[C@@H]2N[C@@]21S[C@@H](Cl)c1cccc2oncc12, C12H12ClN3O3S2 (calculated, gas phase, harmonic)

Harmonic vibrations (cm^-1): 20, 34, 48, 62, 75, 103, 135, 154, 168, 184, 203, 230, 236, 244, 260, 291, 328, 343, 381, 390, 448, 448, 474, 490, 517, 528, 557, 606, 619, 620, 634, 683, 712, 726, 738, 754, 763, 770, 819, 857, 863, 890, 893, 909, 915, 922, 951, 954, 985, 989, 1003, 1033, 1040, 1061, 1076, 1104, 1132, 1146, 1172, 1176, 1196, 1212, 1223, 1230, 1277, 1279, 1280, 1293, 1301, 1333, 1339, 1364, 1390, 1401, 1460, 1482, 1510, 1552, 1616, 1652, 1657, 3092, 3112, 3137, 3158, 3192, 3206, 3222, 3224, 3237, 3461, 3490, 3609
Zero-point energy: 150.2 kcal/mol
Entropy at 298.15 K (vibrations below 60 cm^-1 counted as 60): 585.0 J/(mol K)
Rotational constants (GHz): 0.426, 0.174, 0.143